## Geometry and vibrations (computed, gas phase, Å, at the energy minimum)

### O/N=C/C(=N/O)c1nncc2nncnc12, C7H5N7O2

21
C7H5N7O2
O -0.1659 2.4686 -3.2014
N -0.2388 1.8001 -1.9872
C -1.2799 1.0601 -1.9412
C -1.5011 0.2707 -0.7420
N -2.5102 -0.5213 -0.7533
O -2.5949 -1.2438 0.4287
C -0.5624 0.3868 0.4075
N -0.7896 1.3445 1.2665
N 0.0328 1.5142 2.3522
C 1.0499 0.7150 2.5239
C 1.3596 -0.3448 1.6313
N 2.4328 -1.1475 1.8514
N 2.6582 -2.0962 0.9923
C 1.8149 -2.2333 -0.0748
N 0.7613 -1.5044 -0.3612
C 0.5285 -0.5224 0.5326
H 0.6264 3.0020 -3.1045
H -1.9861 0.9881 -2.7613
H -3.3780 -1.7822 0.2911
H 1.6721 0.8887 3.3921
H 2.0707 -3.0430 -0.7426

Harmonic vibrations (cm^-1): 14, 58, 92, 120, 138, 157, 171, 222, 269, 340, 350, 397, 406, 435, 435, 439, 445, 512, 522, 573, 603, 681, 689, 710, 788, 860, 865, 910, 944, 946, 954, 978, 988, 1039, 1066, 1084, 1139, 1248, 1271, 1297, 1313, 1382, 1386, 1414, 1424, 1466, 1488, 1545, 1611, 1624, 1663, 1679, 3162, 3193, 3215, 3834, 3836
Zero-point energy: 361.2 kJ/mol
Entropy at 298.15 K (vibrations below 60 cm^-1 counted as 60): 476.2 J/(mol K)
Rotational constants (GHz): 0.746, 0.410, 0.402

### O/N=C\C(=N\c1ccnnn1)c1nnc(S)[nH]1, C7H6N8OS

23
C7H6N8OS
O -2.9193 0.4133 -1.7871
N -2.8403 -0.9392 -2.0957
C -1.7830 -1.4767 -1.6253
C -0.7210 -0.7855 -0.8448
N 0.4697 -0.9504 -1.2915
C 1.6215 -0.4135 -0.7373
C 2.7276 -1.2413 -0.5593
C 3.8571 -0.6228 -0.0867
N 3.9071 0.6975 0.1653
N 2.8387 1.4262 -0.0350
N 1.7018 0.8955 -0.4776
C -1.1659 -0.1017 0.3707
N -2.1805 -0.5357 1.0835
N -2.3275 0.3117 2.1494
C -1.4044 1.2438 2.0281
S -1.1536 2.5899 3.1031
N -0.6431 1.0262 0.9310
H -3.7700 0.6627 -2.1552
H -1.6325 -2.5150 -1.8820
H 2.6804 -2.2947 -0.7875
H 4.7749 -1.1606 0.1011
H -2.1740 2.2223 3.8857
H 0.1362 1.5479 0.5470

Harmonic vibrations (cm^-1): 28, 40, 53, 75, 102, 114, 128, 170, 188, 206, 250, 300, 306, 350, 354, 403, 444, 491, 494, 563, 615, 650, 668, 685, 696, 706, 756, 802, 830, 854, 878, 893, 924, 947, 999, 1011, 1014, 1023, 1033, 1084, 1088, 1150, 1166, 1238, 1274, 1309, 1323, 1386, 1400, 1422, 1446, 1469, 1539, 1563, 1607, 1680, 1690, 2715, 3207, 3213, 3229, 3504, 3839
Zero-point energy: 392.3 kJ/mol
Entropy at 298.15 K (vibrations below 60 cm^-1 counted as 60): 520.1 J/(mol K)
Rotational constants (GHz): 0.500, 0.364, 0.234

### O/N=C\[C@@H](CCc1cc[nH]c1)c1nncs1, C10H12N4OS

28
C10H12N4OS
O -2.6203 -1.4152 1.2184
N -2.5016 -2.4431 0.2661
C -1.5125 -2.2395 -0.5128
C -0.5620 -1.0778 -0.4411
C 0.5514 -1.3776 0.5788
C 1.5328 -0.2186 0.7468
C 0.8693 1.0594 1.1571
C -0.0399 1.2435 2.2406
C -0.4033 2.5669 2.2591
N 0.2445 3.1933 1.2306
C 1.0167 2.2857 0.5536
C 0.0151 -0.8139 -1.8001
N 0.6542 -1.7173 -2.4850
N 1.0955 -1.2604 -3.6971
C 0.7699 -0.0175 -3.8940
S -0.1015 0.7060 -2.6060
H -3.4054 -1.6818 1.7012
H -1.3572 -3.0072 -1.2597
H -1.1077 -0.1974 -0.1013
H 0.0680 -1.6002 1.5308
H 1.0869 -2.2717 0.2576
H 2.0775 -0.0592 -0.1868
H 2.2775 -0.5108 1.4904
H -0.3936 0.4873 2.9208
H -1.0655 3.1071 2.9114
H 0.1685 4.1666 1.0080
H 1.6110 2.5776 -0.2946
H 1.0319 0.5158 -4.7931

Harmonic vibrations (cm^-1): 20, 23, 49, 53, 56, 94, 132, 168, 228, 232, 254, 326, 364, 366, 424, 466, 483, 567, 583, 584, 627, 640, 655, 669, 675, 706, 773, 774, 803, 824, 852, 860, 893, 904, 912, 919, 950, 992, 1028, 1050, 1080, 1085, 1091, 1114, 1157, 1158, 1182, 1236, 1253, 1283, 1292, 1302, 1324, 1362, 1371, 1385, 1416, 1426, 1439, 1478, 1485, 1493, 1503, 1527, 1616, 1704, 3031, 3052, 3071, 3086, 3107, 3191, 3244, 3244, 3258, 3273, 3697, 3845
Zero-point energy: 573.2 kJ/mol
Entropy at 298.15 K (vibrations below 60 cm^-1 counted as 60): 519.2 J/(mol K)
Rotational constants (GHz): 0.588, 0.405, 0.289

### O/N=C/[C@@H](Cc1ccc(C(F)(F)F)nc1)c1ccno1, C12H10F3N3O2

30
C12H10F3N3O2
O 4.2940 1.9781 -2.6488
N 3.5501 1.5206 -1.5580
C 2.4389 1.0342 -1.9409
C 1.4927 0.5123 -0.9013
C 0.2391 1.4117 -0.8157
C -0.7161 0.9377 0.2409
C -1.7242 0.0195 -0.0297
C -2.5404 -0.4201 1.0059
C -2.3039 0.0831 2.2755
C -3.1349 -0.3480 3.4599
F -4.0633 -1.2443 3.1032
F -2.3806 -0.9105 4.4048
F -3.7698 0.6844 4.0147
N -1.3503 0.9667 2.5650
C -0.5819 1.3759 1.5602
C 1.1127 -0.9005 -1.1960
C 1.3287 -2.0809 -0.5671
C 0.6512 -3.0212 -1.3870
N 0.0775 -2.4594 -2.4176
O 0.3709 -1.0990 -2.3025
H 5.0960 2.3045 -2.2346
H 2.1644 1.0035 -2.9929
H 2.0100 0.5242 0.0582
H -0.2535 1.4260 -1.7883
H 0.5701 2.4267 -0.5959
H -1.8677 -0.3534 -1.0354
H -3.3329 -1.1312 0.8340
H 0.1858 2.0988 1.8134
H 1.8799 -2.2526 0.3385
H 0.5578 -4.0869 -1.2624

Harmonic vibrations (cm^-1): 16, 27, 34, 47, 48, 64, 87, 133, 139, 170, 198, 243, 288, 300, 334, 349, 374, 405, 411, 416, 421, 481, 536, 575, 584, 607, 637, 643, 664, 716, 732, 770, 797, 810, 849, 873, 910, 914, 933, 938, 958, 963, 982, 1002, 1014, 1046, 1047, 1053, 1111, 1135, 1152, 1172, 1206, 1208, 1211, 1242, 1253, 1275, 1286, 1291, 1327, 1331, 1360, 1371, 1389, 1434, 1444, 1495, 1518, 1531, 1625, 1647, 1649, 1701, 3056, 3085, 3111, 3127, 3156, 3188, 3228, 3254, 3285, 3841
Zero-point energy: 563.6 kJ/mol
Entropy at 298.15 K (vibrations below 60 cm^-1 counted as 60): 573.0 J/(mol K)
Rotational constants (GHz): 0.640, 0.161, 0.140

### O/N=C\[C@@H](Cc1ccc(C(F)(F)F)nc1)c1ccno1, C12H10F3N3O2

30
C12H10F3N3O2
O 3.0853 1.8590 -1.9701
N 3.8234 1.8070 -0.7773
C 3.1044 1.3919 0.1907
C 1.6587 0.9904 0.0896
C 1.5551 -0.4578 -0.4507
C 0.1269 -0.8763 -0.6368
C -0.6074 -1.4758 0.3798
C -1.9417 -1.7960 0.1584
C -2.4829 -1.4931 -1.0811
C -3.9238 -1.8031 -1.4072
F -4.5523 -2.3558 -0.3620
F -4.5970 -0.7010 -1.7393
F -4.0221 -2.6560 -2.4273
N -1.8056 -0.9201 -2.0745
C -0.5300 -0.6241 -1.8433
C 0.9708 1.1212 1.4030
C -0.0712 1.8666 1.8440
C -0.2308 1.4496 3.1915
N 0.6368 0.5348 3.5338
O 1.4111 0.3195 2.3918
H 3.7271 2.2133 -2.5897
H 3.6237 1.3152 1.1371
H 1.1625 1.6558 -0.6168
H 2.0574 -1.1293 0.2456
H 2.0874 -0.4938 -1.4000
H -0.1444 -1.6888 1.3347
H -2.5422 -2.2639 0.9226
H 0.0083 -0.1626 -2.6637
H -0.6398 2.5926 1.2933
H -0.9477 1.7807 3.9239

Harmonic vibrations (cm^-1): 18, 27, 37, 48, 51, 62, 86, 129, 138, 183, 200, 237, 257, 325, 336, 370, 409, 410, 420, 437, 466, 522, 572, 584, 609, 616, 637, 645, 666, 720, 766, 782, 797, 809, 846, 872, 887, 910, 914, 925, 933, 951, 966, 1001, 1010, 1043, 1046, 1049, 1108, 1112, 1151, 1172, 1205, 1208, 1211, 1244, 1257, 1280, 1289, 1323, 1330, 1334, 1355, 1371, 1380, 1404, 1435, 1496, 1520, 1531, 1625, 1649, 1650, 1703, 3064, 3087, 3122, 3158, 3183, 3190, 3228, 3254, 3284, 3841
Zero-point energy: 565.1 kJ/mol
Entropy at 298.15 K (vibrations below 60 cm^-1 counted as 60): 570.1 J/(mol K)
Rotational constants (GHz): 0.569, 0.181, 0.151

### O/N=C\[C@@H](Cc1ccnc2ccccc12)c1cnc[nH]1, C15H14N4O

34
C15H14N4O
O -0.6016 1.4165 2.8259
N 0.1749 0.2540 3.0498
C 0.0192 -0.5930 2.1102
C -0.8445 -0.4415 0.8844
C -0.3036 -1.3092 -0.2601
C 1.0729 -0.8808 -0.6821
C 2.1834 -1.5954 -0.3115
C 3.4711 -1.1351 -0.6646
N 3.6997 -0.0366 -1.3430
C 2.6122 0.6874 -1.7377
C 2.8517 1.8690 -2.4793
C 1.8072 2.6401 -2.9170
C 0.4771 2.2589 -2.6372
C 0.2174 1.1212 -1.9165
C 1.2775 0.3081 -1.4408
C -2.2627 -0.7996 1.2024
C -3.1119 -1.7701 0.7396
N -4.3363 -1.6842 1.3647
C -4.2234 -0.6771 2.1963
N -2.9927 -0.1059 2.1383
H -0.2982 1.9946 3.5297
H 0.5765 -1.5107 2.2584
H -0.8016 0.6088 0.5878
H -0.2774 -2.3515 0.0620
H -0.9975 -1.2508 -1.0988
H 2.0854 -2.5134 0.2530
H 4.3420 -1.7044 -0.3622
H 3.8800 2.1298 -2.6839
H 1.9976 3.5405 -3.4834
H -0.3414 2.8671 -2.9956
H -0.8072 0.8395 -1.7176
H -2.9177 -2.5217 -0.0053
H -4.9942 -0.3191 2.8559
H -2.6338 0.6644 2.6780

Harmonic vibrations (cm^-1): 23, 40, 50, 65, 101, 124, 142, 162, 178, 199, 246, 278, 308, 360, 418, 437, 455, 467, 475, 511, 526, 530, 577, 593, 613, 648, 674, 697, 712, 722, 771, 792, 810, 827, 834, 848, 853, 876, 887, 890, 913, 917, 938, 978, 985, 1004, 1020, 1033, 1049, 1080, 1095, 1109, 1123, 1145, 1157, 1176, 1203, 1235, 1239, 1267, 1281, 1285, 1297, 1315, 1335, 1342, 1369, 1381, 1400, 1403, 1426, 1450, 1458, 1499, 1504, 1512, 1551, 1612, 1615, 1642, 1662, 1705, 3048, 3059, 3100, 3161, 3171, 3183, 3184, 3192, 3204, 3213, 3258, 3263, 3624, 3839
Zero-point energy: 711.3 kJ/mol
Entropy at 298.15 K (vibrations below 60 cm^-1 counted as 60): 538.3 J/(mol K)
Rotational constants (GHz): 0.631, 0.203, 0.192